Electron affinities of radicals (computed, gas phase, 298.15 K, ±0.5 kcal/mol):

radical	anion	electron affinity (kcal/mol)
O=C(O)[C]1CC(Cl)CCC1=O	O=C(O)[C-]1CC(Cl)CCC1=O	76.3
[O]C(=O)C1CC(Cl)CCC1=O	O=C([O-])C1CC(Cl)CCC1=O	91.5